**Calculated geometry (isolated molecules, Å, at the energy minimum)**

24
C11H10O3
H -2.1146 -0.3752 -2.1850
O 2.6579 0.1349 -1.3635
C 0.4114 -0.1010 1.5571
C 1.5679 -0.4004 -0.6660
H 2.0688 2.2296 -0.2485
H 1.3308 3.6443 1.6461
H 1.8232 -1.3984 -0.3026
C -2.7475 -2.1721 -1.2829
H -0.5687 0.2467 3.4296
C 1.4776 1.8081 0.5507
C -3.5935 -2.8274 -0.7327
O -0.5875 -1.2830 -1.1243
C 1.0675 2.5963 1.6213
C 1.1478 0.4579 0.5141
C 0.0011 0.6877 2.6241
C -1.7454 -1.3776 -1.9761
C 0.3275 2.0400 2.6576
H -1.4596 -1.8395 -2.9190
C 0.4008 -0.5466 -1.6292
H 0.0115 2.6538 3.4890
H 0.1560 -1.1520 1.5299
H 2.3217 0.4137 -2.2243
H -4.3400 -3.4015 -0.2427
O 0.3852 -0.0383 -2.7230

Structure: C#CCOC(=O)[C@@H](O)c1ccccc1

26
C11H12O3
H -1.6362 -1.2655 -3.6423
H -2.3586 -3.6945 -0.1907
O 2.2035 2.7514 0.6049
H 2.4407 4.4450 2.0984
O 1.2987 -0.0095 2.2007
C 0.8868 0.1101 1.0687
C -0.2462 -1.0397 -2.0248
C 1.3082 -0.8338 -0.0393
C -0.0949 1.2062 0.6993
H 0.0495 1.4875 -0.3432
H 1.9043 -0.2521 -0.7459
H -0.0405 2.1119 2.6598
C -0.6529 -2.4017 -0.0899
O 1.5661 4.0830 2.2882
H -0.3733 -2.7217 0.9061
H 1.9432 -1.5984 0.4039
C -1.7709 -2.9488 -0.7072
C 1.3813 3.0657 1.4271
H -3.0003 -2.9661 -2.4687
H 0.3502 -0.2992 -2.5423
C 0.0445 2.4045 1.6147
H -0.7284 3.1488 1.4226
C -1.3662 -1.5848 -2.6456
H -1.0987 0.7824 0.7756
C -2.1316 -2.5399 -1.9876
C 0.1217 -1.4410 -0.7426

Structure: O=C(O)CCC(=O)Cc1ccccc1

22
C6H13NOS
H 2.8680 1.4555 1.5534
H -3.5103 0.1257 -0.2266
C 0.2638 0.3222 -1.2295
H 0.2322 -1.1205 1.1005
H 0.3524 1.3863 0.6109
H -3.3242 -0.5865 1.3790
H -0.9877 -1.3884 -1.4417
C 3.3032 1.1919 0.5909
C 0.8174 1.1338 -0.3341
O 2.8380 1.3757 -1.9998
S 2.3403 1.9484 -0.7277
H -1.7881 0.1546 -1.6828
H -1.1763 -1.2490 2.1600
H -3.2126 -1.6184 -0.0587
H 4.3129 1.5875 0.5143
C -0.8369 -1.3181 1.1279
C -2.9721 -0.6245 0.3497
H 3.2994 0.1150 0.4373
N -1.5478 -0.3436 0.3159
H -1.0071 -2.3469 0.7743
C -1.0587 -0.3591 -1.0511
H 0.7941 0.1584 -2.1621

Structure: CN(C)C/C=C/[S@@](C)=O

21
C7H10O4
O -1.0505 1.5286 1.3314
H 3.0608 -3.2969 0.1523
H -0.5667 -0.8847 -0.9569
C -0.4080 -0.2652 -0.0812
H 2.2561 -2.0706 2.3628
H 0.8136 0.0588 1.6017
H -0.3614 2.2403 -1.2466
H 3.2695 -0.9718 1.4315
H -1.6494 2.2768 1.4007
C -1.3703 0.8525 0.1335
H -3.1274 1.0183 -2.0262
H -2.3855 0.4388 0.1871
O -2.4079 2.7541 -1.0304
C 1.5387 -1.6554 0.4088
C 0.6268 -0.5339 0.7166
C 2.6798 -1.8928 1.3680
O 1.4132 -2.3773 -0.5627
C -2.3515 1.7721 -2.0715
C -1.3328 1.8109 -1.0275
H -2.1207 2.1633 -3.0527
O 3.4739 -2.9659 0.9614

Structure: O=C(/C=C/[C@@H](O)[C@H]1CO1)CO

21
C7H10O4
H 0.4564 -2.9334 -2.2440
H -2.2502 -0.0743 0.4752
O 0.6705 2.0340 2.4847
O 1.4119 -0.2493 -1.1221
H 0.4161 0.3608 3.7742
H -0.9992 2.8490 1.3638
H -1.4889 -1.7938 -1.0026
H 2.3766 -1.1432 -2.6597
C -0.0937 0.9344 3.0126
H -0.1344 -1.6914 -3.3448
C -1.2552 -0.0007 0.0523
C 0.4080 0.9096 1.6435
C 0.6437 -1.9167 -2.6077
C -0.8270 -0.9699 -0.7677
C 0.4804 -0.9675 -1.4437
H 0.1159 1.5906 -0.3435
C -0.5079 1.2239 0.4752
O -1.4723 2.1864 0.8473
O 1.9133 -1.8163 -3.1761
H -1.1374 1.1592 3.1853
H 1.2736 0.3088 1.3980

Structure: O=C(/C=C\[C@@H](O)[C@@H]1CO1)CO

21
C7H10O4
C 0.4912 -1.6189 -0.5901
H -0.0806 3.2017 0.0442
C 0.3244 1.3367 0.2304
H -0.1070 1.5126 -1.9091
C -0.9475 1.2139 1.0482
H 1.6450 -2.8384 -1.8942
C 0.1783 -0.5173 -1.5131
H -0.4687 2.8680 2.4098
H -1.4165 0.2390 1.0420
O 0.5133 -1.5029 0.6246
H -0.0641 -3.2593 -1.8170
H 1.0061 -3.4614 0.6094
O -1.8448 2.3180 0.8788
H -1.8803 1.8110 2.9451
H 1.1150 0.7879 0.7380
H 0.0288 -0.7843 -2.5516
C -1.2091 2.1217 2.1570
C 0.7984 -2.9623 -1.2099
C 0.1112 0.7712 -1.1492
O 1.0780 -3.9222 -0.2373
O 0.7289 2.6853 0.1440

Structure: O=C(/C=C\[C@@H](O)[C@H]1CO1)CO